Conformers, computed (isolated molecules, atoms numbered as in the SMILES, hydrogens last, machine-learned potential, ±0.004 eV):

**O=CCOC(=O)/C=C/[C@H]1CO1**

conformer	shape	ΔE (eV)
1	O1-C2-C3-O4 0°; C2-C3-O4-C5 -75°; C3-O4-C5-O6 -5°; O4-C5-C7-C8 -180°; C7-C8-C9-C10 -67°	0.000
2	O1-C2-C3-O4 177°; C2-C3-O4-C5 -69°; C3-O4-C5-O6 1°; O4-C5-C7-C8 180°; C7-C8-C9-C10 -69°	0.003
3	O1-C2-C3-O4 1°; C2-C3-O4-C5 75°; C3-O4-C5-O6 6°; O4-C5-C7-C8 179°; C7-C8-C9-C10 -69°	0.009
4	O1-C2-C3-O4 2°; C2-C3-O4-C5 75°; C3-O4-C5-O6 5°; O4-C5-C7-C8 6°; C7-C8-C9-C10 -67°	0.031

**O=CCOC(=O)/C=C\[C@H]1CO1**

conformer	shape	ΔE (eV)
1	O1-C2-C3-O4 -1°; C2-C3-O4-C5 -75°; C3-O4-C5-O6 -6°; O4-C5-C7-C8 174°; C7-C8-C9-C10 139°	0.000
2	O1-C2-C3-O4 -175°; C2-C3-O4-C5 -178°; C3-O4-C5-O6 0°; O4-C5-C7-C8 172°; C7-C8-C9-C10 139°	0.042
3	O1-C2-C3-O4 -3°; C2-C3-O4-C5 -78°; C3-O4-C5-O6 -9°; O4-C5-C7-C8 -30°; C7-C8-C9-C10 134°	0.068
4	O1-C2-C3-O4 1°; C2-C3-O4-C5 -175°; C3-O4-C5-O6 -1°; O4-C5-C7-C8 -4°; C7-C8-C9-C10 140°	0.087

**CC(=O)O/N=C/c1ccc(Cl)cc1**

conformer	shape	ΔE (eV)
1	C1-C2-O4-N5 -178°; C2-O4-N5-C6 -178°; N5-C6-C7-C8 0°	0.000
2	C1-C2-O4-N5 0°; C2-O4-N5-C6 179°; N5-C6-C7-C8 -180°	0.006